## Geometry and vibrations (computed, gas phase, Å, at the energy minimum)

### C1CC[C@@H]2NNC[C@H]2C1, C7H14N2

Frequencies (harmonic, cm-1): 131, 178, 266, 317, 328, 367, 422, 477, 527, 606, 679, 795, 841, 847, 865, 888, 933, 940, 950, 961, 1042, 1072, 1076, 1078, 1099, 1130, 1134, 1173, 1179, 1225, 1252, 1275, 1286, 1310, 1333, 1337, 1349, 1369, 1374, 1382, 1404, 1414, 1431, 1491, 1492, 1497, 1500, 1509, 1513, 2887, 3018, 3022, 3027, 3031, 3036, 3060, 3074, 3079, 3080, 3088, 3111, 3368, 3526
Zero-point energy: 559.0 kJ/mol
Entropy at 298.15 K (vibrations below 60 cm^-1 counted as 60): 355.5 J/(mol K)
Rotational constants (GHz): 3.065, 1.390, 1.035

23
C7H14N2
C 0.9302 1.2324 0.7460
H 1.3395 -2.6382 0.0492
H -0.4799 2.6657 1.5519
H -0.6659 1.0377 2.1708
H 2.7980 -0.9774 0.2912
N 2.0300 -0.8024 -0.3450
H -2.5422 1.5666 0.6931
H 0.0862 0.3636 -1.5709
C -1.5550 -0.0919 -0.2948
H 1.2129 1.8601 -0.1020
H -0.5043 -2.5408 -1.0810
H 1.6756 1.3786 1.5299
H 0.5479 -0.8275 1.1608
N 1.5385 -2.0969 -0.7929
C 0.8646 -0.2095 0.2995
C 0.2091 -1.7685 -1.3689
H -1.8112 -0.7979 0.5013
C -0.1594 -0.3829 -0.8101
H -1.4536 2.0290 -0.6002
H 0.2787 -1.7513 -2.4542
H -2.3036 -0.2066 -1.0806
C -0.4627 1.6142 1.2635
C -1.5737 1.3438 0.2436

### C1CC[C@@H]2NNC[C@H]2NC1, C7H15N3

Frequencies (harmonic, cm-1): 72, 116, 204, 228, 296, 310, 359, 376, 457, 487, 532, 638, 735, 760, 791, 821, 834, 882, 897, 926, 955, 972, 995, 1037, 1054, 1085, 1098, 1121, 1130, 1149, 1173, 1194, 1207, 1251, 1263, 1275, 1305, 1313, 1333, 1349, 1357, 1374, 1387, 1393, 1404, 1422, 1448, 1486, 1493, 1495, 1503, 1507, 1512, 1524, 2935, 2937, 3018, 3031, 3033, 3038, 3051, 3069, 3074, 3083, 3088, 3100, 3475, 3520, 3523
Zero-point energy: 605.7 kJ/mol
Entropy at 298.15 K (vibrations below 60 cm^-1 counted as 60): 383.5 J/(mol K)
Rotational constants (GHz): 2.287, 1.138, 0.830

25
C7H15N3
H -1.9627 -1.3734 -0.3768
H -0.3417 -2.2459 -2.1110
C 2.2414 -0.0675 0.9149
H -2.1042 1.0794 1.1705
C -1.7309 0.7211 -0.9323
H -2.7599 1.0541 -1.0726
C 0.9942 -0.0236 0.0152
H 2.6711 -1.0691 0.9448
C -1.2733 1.1472 0.4676
C -1.6395 -0.7787 -1.2338
H -0.4945 -0.6355 1.3807
H -2.3295 -1.0030 -2.0495
N 1.8192 0.3452 2.2698
H 1.6479 -0.4813 2.8273
H 1.5978 -1.6619 -1.0199
H -0.9789 2.2007 0.4384
H 0.7287 1.9490 1.9004
C -0.1206 0.3236 1.0116
N 0.5408 0.9805 2.1389
C -0.2592 -1.2420 -1.6936
H 1.0969 0.7875 -0.7227
H -1.1406 1.2485 -1.6857
H 0.0590 -0.5729 -2.5087
H 3.0026 0.6233 0.5538
N 0.7360 -1.3052 -0.6275